## Tautomeric equilibria (calculated, isolated molecules, 298.15 K, ±0.17 to 0.4 kcal/mol)

tautomer A: tautomer B | ΔH (A to B) (kcal/mol) | ΔG (A to B) (kcal/mol)
COC(=O)C=NN: COC(=O)CN=N | 10.0 | 9.1
COC(=O)C=NN: COC(O)=CN=N | 19.8 | 20.8
NN=CC(=O)O: N=NCC(=O)O | 10.2 | 9.3
NN=CC(=O)O: N=NC=C(O)O | 19.3 | 20.0
NN=CC(N)=O: N=NCC(N)=O | 7.6 | 7.6
NN=CC(N)=O: N=NCC(=N)O | 19.8 | 20.1
NN=CC(N)=O: N=NC=C(N)O | 18.9 | 19.9
NN=CC(N)=O: N=C(O)C=NN | 11.4 | 12.4
NN=CCC(=O)O: NN=CC=C(O)O | 11.7 | 11.9
NN=CCC(=O)O: NNC=CC(=O)O | 0.2 | -0.1
NN=CO: NNC=O | -8.0 | -8.9
NN=CS: NNC=S | -3.1 | -3.7
NN=C[N+](=O)[O-]: N=NC=[N+]([O-])O | 14.7 | 15.7
NN=C[N+](=O)[O-]: N=NC[N+](=O)[O-] | 10.5 | 9.7
NN=C[N+](=O)[O-]: NN=C=[N+]([O-])O | 43.2 | 42.5
NN=Cc1ccncc1: N=NC=C1C=CNC=C1 | 18.5 | 18.6
C#CC=NO: C#CCN=O | 16.8 | 16.1
C#CCC=NO: C#CCCN=O | 14.6 | 14.6
C=C(C)C=NO: C=C(C)CN=O | 19.4 | 18.7
C=NO: CN=O | 12.3 | 11.8